Proton affinities (computed, gas phase, 298.15 K, ±0.5 kcal/mol):

**CS(=O)(=O)c1cccc(C(=O)OCC(F)(F)F)c1**

ion formed: atom; proton affinity (kcal/mol)
- CS(=O)(=[OH+])c1cccc(C(=O)OCC(F)(F)F)c1: O; 194.8
- CS(=O)(=O)c1cccc(C(=[OH+])OCC(F)(F)F)c1: O; 190.1

**CC(CCl)Cc1nnsn1**

- CC(CCl)Cc1nsn[nH+]1: N; 206.8
- CC(CCl)Cc1nns[nH+]1: N; 197.3
- CC(CCl)Cc1n[nH+]sn1: N; 196.7

**CN=C(CC#N)CC(C)(C)C**

- C[NH+]=C(CC#N)CC(C)(C)C: N; 225.5
- CN=C(CC#[NH+])CC(C)(C)C: N; 198.5